Enthalpies of isomers (calculated, gas phase, 298.15 K):

C7H10FNSi (±1.9 kJ/mol):

| isomer | enthalpy above the lowest of these (kJ/mol) |
| --- | --- |
| FC[SiH2]Cc1ccncc1 | 233.8 |
| FCC[SiH2]c1ccncc1 | 225.7 |
| Nc1ccc(C[SiH2]F)cc1 | 0.0 |

C9H11FO2 (±0.9 kJ/mol):

| isomer | enthalpy above the lowest of these (kJ/mol) |
| --- | --- |
| O=C(O)C/C=C/C=C\C=C/CF | 14.1 |
| O=C(O)C/C=C/C=C/C=C\CF | 7.1 |
| O=C(O)C/C=C/C=C\C=C\CF | 6.8 |
| O=C(O)C/C=C/C=C/C=C/CF | 0.0 |

C14H19NO2 (±1.1 kJ/mol):

| isomer | enthalpy above the lowest of these (kJ/mol) |
| --- | --- |
| CCCO[C@@]1(/C=N\O)CCc2cc(C)ccc21 | 8.1 |
| CCCO[C@@]1(/C=N/O)CCc2cc(C)ccc21 | 0.0 |

C14H12N2O2 (±1.2 kJ/mol):

| isomer | enthalpy above the lowest of these (kJ/mol) |
| --- | --- |
| O=C1OC[C@@H](c2ccncc2)[C@H]1c1ccncc1 | 2.7 |
| O=C1OC[C@@H](c2ccncc2)[C@@H]1c1ccncc1 | 0.0 |

C5H8O2 (±1.4 kJ/mol):

| isomer | enthalpy above the lowest of these (kJ/mol) |
| --- | --- |
| CC#CCOOC | 436.8 |
| C=C(/C=C\O)OC | 106.7 |
| C/C=C\OC(C)=O | 0.0 |

C19H27ClN2OS (±1.4 kJ/mol):

| isomer | enthalpy above the lowest of these (kJ/mol) |
| --- | --- |
| C[C@@H](CNC(=O)[C@@H]1CCCNC1)[C@@H]1Cc2ccc(Cl)cc2S[C@@H]1C | 17.2 |
| C[C@@H](CNC(=O)[C@H]1CCCNC1)[C@H]1Cc2ccc(Cl)cc2S[C@@H]1C | 8.6 |
| C[C@@H](CNC(=O)[C@H]1CCCNC1)[C@@H]1Cc2ccc(Cl)cc2S[C@@H]1C | 3.6 |
| C[C@@H](CNC(=O)[C@@H]1CCCNC1)[C@H]1Cc2ccc(Cl)cc2S[C@@H]1C | 0.0 |

C14H16O3 (±1.1 kJ/mol):

| isomer | enthalpy above the lowest of these (kJ/mol) |
| --- | --- |
| C=C[C@@H](OC/C=C\C=O)c1ccc(OC)cc1 | 11.6 |
| C=C[C@@H](OC/C=C/C=O)c1ccc(OC)cc1 | 0.0 |

C8H13Br (±0.8 kJ/mol):

| isomer | enthalpy above the lowest of these (kJ/mol) |
| --- | --- |
| CC[C@@H]1C=CCC[C@@H]1Br | 0.3 |
| CC[C@@H]1C=CCC[C@H]1Br | 0.0 |